Calculated conformers (gas phase, atoms numbered as in the SMILES, hydrogens last, ±0.4 kJ/mol)

C=CC/C=C/C=C\CN

| conformer | shape | relative energy (kJ/mol) |
| --- | --- | --- |
| 1 | C1-C2-C3-C4 116°; C2-C3-C4-C5 117°; C4-C5-C6-C7 180°; C6-C7-C8-N9 112°; C7-C8-N9-H21 61° | 0.0 |
| 2 | C1-C2-C3-C4 117°; C2-C3-C4-C5 117°; C4-C5-C6-C7 -179°; C6-C7-C8-N9 -124°; C7-C8-N9-H21 66° | 0.1 |
| 3 | C1-C2-C3-C4 10°; C2-C3-C4-C5 -117°; C4-C5-C6-C7 -180°; C6-C7-C8-N9 113°; C7-C8-N9-H21 -54° | 0.5 |
| 4 | C1-C2-C3-C4 117°; C2-C3-C4-C5 -11°; C4-C5-C6-C7 -180°; C6-C7-C8-N9 113°; C7-C8-N9-H21 -55° | 0.6 |
| 5 | C1-C2-C3-C4 117°; C2-C3-C4-C5 -10°; C4-C5-C6-C7 -179°; C6-C7-C8-N9 -124°; C7-C8-N9-H21 66° | 0.6 |

C=C(C)CC(=O)N(C)CB(O)O

| conformer | shape | relative energy (kJ/mol) |
| --- | --- | --- |
| 1 | C1-C2-C4-C5 127°; C2-C4-C5-O6 105°; C4-C5-N7-C8 -4°; C5-N7-C9-B10 73°; N7-C9-B10-O11 123°; hydrogen bond O12-H···O6 1.81 Å | 0.0 |
| 2 | C1-C2-C4-C5 124°; C2-C4-C5-O6 108°; C4-C5-N7-C8 -179°; C5-N7-C9-B10 105°; N7-C9-B10-O11 -2° | 13.5 |
| 3 | C1-C2-C4-C5 129°; C2-C4-C5-O6 106°; C4-C5-N7-C8 -8°; C5-N7-C9-B10 75°; N7-C9-B10-O11 125°; hydrogen bond O12-H···O6 1.85 Å | 15.1 |
| 4 | C1-C2-C4-C5 -128°; C2-C4-C5-O6 -94°; C4-C5-N7-C8 -178°; C5-N7-C9-B10 92°; N7-C9-B10-O11 -5° | 15.5 |
| 5 | C1-C2-C4-C5 125°; C2-C4-C5-O6 96°; C4-C5-N7-C8 14°; C5-N7-C9-B10 46°; N7-C9-B10-O11 52° | 24.0 |

NC(=O)c1csc2ccccc12

| conformer | shape | relative energy (kJ/mol) |
| --- | --- | --- |
| 1 | H13-N1-C2-O3 -157°; N1-C2-C4-C5 23° | 0.0 |
| 2 | H13-N1-C2-O3 -11°; N1-C2-C4-C5 -153° | 3.3 |